## Calculated geometry (gas phase, Å, at the energy minimum)

26
C11H13NO
H 2.5407 1.7510 1.6194
C -1.2437 0.7226 -1.8738
H 1.3176 1.2696 -0.3719
H 1.7466 1.2244 3.9006
H -1.0555 1.7880 -1.8241
C 1.0440 1.1917 3.0698
C -1.0394 -0.0639 -0.7394
C 2.4375 -0.4218 1.6047
H -1.1460 -2.0527 0.0545
N 1.7127 -0.6536 0.4673
C -0.4946 0.5412 0.5253
H -0.7870 -0.0666 1.3810
H 0.3386 0.3867 3.2676
H 1.7486 -1.3975 -0.2103
H 0.4963 2.1334 3.0493
H -0.9039 1.5432 0.6697
C -1.2949 -1.4325 -0.8202
C -1.6943 0.1566 -3.0603
C -1.9460 -1.2097 -3.1298
C 1.8014 0.9668 1.7789
C -1.7457 -2.0033 -2.0065
H -1.8538 0.7814 -3.9280
O 3.2452 -1.0777 2.2089
C 1.0213 0.6381 0.4683
H -1.9444 -3.0648 -2.0507
H -2.3013 -1.6503 -4.0503

Structure: C[C@H]1C(=O)N[C@H]1Cc1ccccc1

26
C11H13NO
H 0.7143 -0.8606 -1.5243
H -3.2090 0.7235 -2.3383
H 3.5911 -0.8505 2.2023
H -2.8596 2.1827 -1.4039
C -0.1399 -1.6535 1.6513
C 1.7854 -1.5881 3.0982
C 1.9592 -0.8504 0.8107
N 0.2599 1.6587 -0.5995
C 0.4404 -1.8780 2.8941
C -2.5418 1.5806 -2.2551
H -0.1545 -2.2835 3.7004
H -0.7680 0.5311 -2.9311
C 2.5439 -1.0735 2.0532
H 0.8163 1.9855 0.1734
O 0.2026 3.3103 -2.2825
C 0.6117 -1.1384 0.5946
H -1.1863 -1.8863 1.4969
C -0.1142 2.2714 -1.7651
H 2.5539 -0.4555 -0.0030
C -0.0326 -0.8324 -0.7289
H -0.7969 -1.5774 -0.9595
H -2.6483 2.1873 -3.1527
C -1.1036 1.1399 -2.0913
H -1.4814 0.5832 0.0208
C -0.6819 0.5409 -0.7229
H 2.2395 -1.7670 4.0624

Structure: C[C@H]1C(=O)N[C@@H]1Cc1ccccc1

25
C8H15PS
H -0.5454 -1.1880 -2.8519
H 2.3997 -0.4361 -3.2470
H -1.9015 -1.3246 3.0830
C 0.0566 0.9633 3.4626
H 0.9075 1.2792 -1.7774
C 1.5282 -0.7431 -1.2626
H -0.7173 1.7300 3.4905
H -2.2014 -1.2326 1.3513
H 1.0912 -1.5820 -0.7192
C 0.2324 -0.4293 -2.9488
C 0.4467 0.3051 -1.6077
S 0.1045 2.6468 0.7514
C -0.7469 0.4770 -0.6780
P -0.1231 -0.1118 2.0014
C -0.3227 1.0766 0.6411
H -1.4774 1.1409 -1.1430
H 1.7744 -2.0855 -3.0721
C -1.8665 -0.6656 2.2167
H -2.5374 0.1770 2.3827
H 1.0283 1.4504 3.4443
H 2.4176 -0.4075 -0.7347
H 0.0371 0.1726 -3.8335
C 1.6358 -1.0498 -2.7726
H -1.2145 -0.5001 -0.5289
H -0.0059 0.3372 4.3525

Structure: CP(C)C(=S)CC1CCC1